Bond strengths (computed, gas phase, 298.15 K, ±2 kJ/mol)

O=CC(OC(F)F)n1ncnc1Cn1cncn1

bond: radicals formed; bond dissociation enthalpy (kJ/mol)
C-F: O=CC(O[CH]F)n1ncnc1Cn1cncn1 + fluorine atom ([F]); 521
C-H: O=CC(OC(F)F)n1ncnc1Cn1[c]ncn1 + hydrogen atom ([H]); 499
C-H: O=CC(OC(F)F)n1n[c]nc1Cn1cncn1 + hydrogen atom ([H]); 498
C-H: O=CC(OC(F)F)n1ncnc1Cn1cn[c]n1 + hydrogen atom ([H]); 496
C-C: O=CC(OC(F)F)n1[c]ncn1 + [CH2]n1cncn1; 445
C-H: O=CC(O[C](F)F)n1ncnc1Cn1cncn1 + hydrogen atom ([H]); 440
C-O: [O]C(C=O)n1ncnc1Cn1cncn1 + F[CH]F; 409
C-H: O=[C]C(OC(F)F)n1ncnc1Cn1cncn1 + hydrogen atom ([H]); 386
C-H: O=CC(OC(F)F)n1ncnc1[CH]n1cncn1 + hydrogen atom ([H]); 373
C-N: [CH2]c1ncnn1C(C=O)OC(F)F + C1=NC=N[N]1; 361
C-H: O=C[C](OC(F)F)n1ncnc1Cn1cncn1 + hydrogen atom ([H]); 358
C-N: O=C[CH]OC(F)F + C1=N[N]C(Cn2cncn2)=N1; 347
C-O: O=C[CH]n1ncnc1Cn1cncn1 + [O]C(F)F; 332
C-C: formyl radical ([CH]=O) + FC(F)O[CH]n1ncnc1Cn1cncn1; 325

C=C(C)COB(O)O

B-O: C=C(C)CO[B]O + hydroxyl radical ([OH]); 624
B-O: C=C(C)C[O] + O[B]O; 567
O-H: C=C(C)COB([O])O + hydrogen atom ([H]); 498
C-H: [CH]=C(C)COB(O)O + hydrogen atom ([H]); 469
C-C: C=[C]COB(O)O + methyl radical ([CH3]); 423
C-C: C=[C]C + [CH2]OB(O)O; 403
C-H: [CH2]C(=C)COB(O)O + hydrogen atom ([H]); 373
C-O: [CH2]C(=C)C + [O]B(O)O; 347
C-H: C=C(C)[CH]OB(O)O + hydrogen atom ([H]); 347

NC(=O)c1cc(N)n[nH]1

C-H: NC(=O)c1[c]c(N)n[nH]1 + hydrogen atom ([H]); 503
N-H: [NH]C(=O)c1cc(N)n[nH]1 + hydrogen atom ([H]); 469
C-N: NC(=O)c1c[c]n[nH]1 + amino radical ([NH2]); 458
C-C: N[C]=O + Nc1c[c][nH]n1; 457
C-N: amino radical ([NH2]) + Nc1cc([C]=O)[nH]n1; 421
N-H: NC(=O)C1=CC(N)=N[N]1 + hydrogen atom ([H]); 382
N-H: [NH]c1cc(C(N)=O)[nH]n1 + hydrogen atom ([H]); 379

C#Cc1cc(O)nc(C(N)=O)n1

C-H: [C]#Cc1cc(O)nc(C(N)=O)n1 + hydrogen atom ([H]); 561
C-C: [C]#C + NC(=O)c1n[c]cc(O)n1; 560
C-O: C#Cc1c[c]nc(C(N)=O)n1 + hydroxyl radical ([OH]); 491
C-H: C#Cc1[c]c(O)nc(C(N)=O)n1 + hydrogen atom ([H]); 490
N-H: C#Cc1cc(O)nc(C([NH])=O)n1 + hydrogen atom ([H]); 485
O-H: C#Cc1cc([O])nc(C(N)=O)n1 + hydrogen atom ([H]); 442
C-N: C#Cc1cc(O)nc([C]=O)n1 + amino radical ([NH2]); 432
C-C: C#Cc1cc(O)n[c]n1 + N[C]=O; 408

C=CS(=O)(=O)CCP(C)C

C-H: C=[C]S(=O)(=O)CCP(C)C + hydrogen atom ([H]); 466
C-H: [CH]=CS(=O)(=O)CCP(C)C + hydrogen atom ([H]); 464
C-H: C=CS(=O)(=O)[CH]CP(C)C + hydrogen atom ([H]); 409
C-H: [CH2]P(C)CCS(=O)(=O)C=C + hydrogen atom ([H]); 408
C-H: C=CS(=O)(=O)C[CH]P(C)C + hydrogen atom ([H]); 396
C-C: [CH2]S(=O)(=O)C=C + [CH2]P(C)C; 367
C-S: vinyl radical ([CH]=C) + CP(C)CC[S](=O)=O; 334
C-P: C=CS(=O)(=O)CC[P]C + methyl radical ([CH3]); 312
C-P: [CH2]CS(=O)(=O)C=C + C[P]C; 304
C-S: C=C[S](=O)=O + [CH2]CP(C)C; 298

O=Cc1ccc([N+](=O)[O-])nn1

C-H: O=Cc1[c]cc([N+](=O)[O-])nn1 + hydrogen atom ([H]); 481
C-H: O=Cc1c[c]c([N+](=O)[O-])nn1 + hydrogen atom ([H]); 479
C-C: formyl radical ([CH]=O) + O=[N+]([O-])c1cc[c]nn1; 397
C-H: O=[C]c1ccc([N+](=O)[O-])nn1 + hydrogen atom ([H]); 396
C-N: O=Cc1cc[c]nn1 + O=[N+][O-]; 266

CCS(=O)(=O)NCC1CC1

C-H: CCS(=O)(=O)NCC1[CH]C1 + hydrogen atom ([H]); 457
C-H: CCS(=O)(=O)NC[C]1CC1 + hydrogen atom ([H]); 452
C-H: [CH2]CS(=O)(=O)NCC1CC1 + hydrogen atom ([H]); 425
N-H: CCS(=O)(=O)[N]CC1CC1 + hydrogen atom ([H]); 420
C-H: C[CH]S(=O)(=O)NCC1CC1 + hydrogen atom ([H]); 419
C-C: [CH2]NS(=O)(=O)CC + [CH]1CC1; 397
C-H: CCS(=O)(=O)N[CH]C1CC1 + hydrogen atom ([H]); 395
C-C: methyl radical ([CH3]) + [CH2]S(=O)(=O)NCC1CC1; 389
C-N: CCS([NH])(=O)=O + [CH2]C1CC1; 361
N-S: CC[S](=O)=O + [NH]CC1CC1; 315
C-S: ethyl radical ([CH2]C) + O=[S](=O)NCC1CC1; 312

O=C(c1ccncc1)C1CO1

C-H: O=C(c1[c]cncc1)C1CO1 + hydrogen atom ([H]); 467
C-H: O=C(c1c[c]ncc1)C1CO1 + hydrogen atom ([H]); 446
C-H: O=C(c1ccncc1)C1[CH]O1 + hydrogen atom ([H]); 437
C-C: O=[C]C1CO1 + [c]1ccncc1; 398
C-H: O=C([C]1CO1)c1ccncc1 + hydrogen atom ([H]); 394
C-C: O=[C]c1ccncc1 + [CH]1CO1; 365